Enthalpies of homolysis (computed, isolated molecules, 298.15 K, some bonds left out, ±0.019 eV)

**O=[N+]([O-])BCCO**

bond: radicals formed, enthalpy of homolysis (eV)
- C-C: [CH2]B[N+](=O)[O-] + [CH2]O, 3.407
- B-N: O=[N+][O-] + [BH]CCO, 3.706
- C-H: O=[N+]([O-])BC[CH]O + [H], 3.721
- C-H: O=[N+]([O-])B[CH]CO + [H], 3.953
- C-O: [CH2]CB[N+](=O)[O-] + [OH], 4.088
- O-H: [O]CCB[N+](=O)[O-] + [H], 4.592

**OBCC1CO1**

- C-C: [CH2]BO + [CH]1CO1, 3.905
- C-H: OB[CH]C1CO1 + [H], 3.954
- C-B: [BH]O + [CH2]C1CO1, 4.345
- C-H: OBC[C]1CO1 + [H], 4.444
- C-H: OBCC1[CH]O1 + [H], 4.446
- O-H: [O]BCC1CO1 + [H], 4.464
- B-H: O[B]CC1CO1 + [H], 4.532
- B-O: [OH] + [BH]CC1CO1, 6.573

**OCBC1CCC1**

- C-H: O[CH]BC1CCC1 + [H], 3.329
- C-O: [OH] + [CH2]BC1CCC1, 3.638
- C-H: OCB[C]1CCC1 + [H], 3.695
- C-H: OCBC1[CH]CC1 + [H], 4.104
- C-B: [CH2]O + [BH]C1CCC1, 4.195
- C-H: OCBC1C[CH]C1 + [H], 4.268
- O-H: [O]CBC1CCC1 + [H], 4.311
- C-B: [BH]CO + [CH]1CCC1, 4.370
- B-H: OC[B]C1CCC1 + [H], 4.484

**OCCBC1CCC1**

- C-C: [CH2]O + [CH2]BC1CCC1, 3.413
- C-H: OCCB[C]1CCC1 + [H], 3.737
- C-H: O[CH]CBC1CCC1 + [H], 3.842
- C-H: OC[CH]BC1CCC1 + [H], 3.950
- C-H: OCCBC1[CH]CC1 + [H], 4.072
- C-H: OCCBC1C[CH]C1 + [H], 4.283
- C-B: [BH]CCO + [CH]1CCC1, 4.353
- C-B: [CH2]CO + [BH]C1CCC1, 4.436
- B-H: OCC[B]C1CCC1 + [H], 4.463
- O-H: [O]CCBC1CCC1 + [H], 4.562

**OCCBCC1CCC1**

- C-C: [CH2]O + [CH2]BCC1CCC1, 3.415
- C-C: [CH2]BCCO + [CH]1CCC1, 3.572
- C-H: OCCB[CH]C1CCC1 + [H], 3.887
- C-H: OC[CH]BCC1CCC1 + [H], 3.949
- C-H: O[CH]CBCC1CCC1 + [H], 4.077
- C-H: OCCBC[C]1CCC1 + [H], 4.226
- C-H: OCCBCC1C[CH]C1 + [H], 4.328
- C-H: OCCBCC1[CH]CC1 + [H], 4.341
- C-B: [BH]CCO + [CH2]C1CCC1, 4.365
- C-B: [CH2]CO + [BH]CC1CCC1, 4.470
- B-H: OCC[B]CC1CCC1 + [H], 4.483
- O-H: [O]CCBCC1CCC1 + [H], 4.572

**OCCBCCl**

- C-Cl: [CH2]BCCO + [Cl], 3.348
- C-C: [CH2]O + [CH2]BCCl, 3.404
- C-H: OCCB[CH]Cl + [H], 3.798
- C-H: OC[CH]BCCl + [H], 3.950
- C-H: O[CH]CBCCl + [H], 4.124
- C-B: [BH]CCO + [CH2]Cl, 4.381
- B-H: OCC[B]CCl + [H], 4.483
- C-B: [CH2]CO + [BH]CCl, 4.508
- O-H: [O]CCBCCl + [H], 4.559

**OCCCBC(F)F**

- C-H: OCCCB[C](F)F + [H], 3.378
- C-C: [CH2]CO + [CH2]BC(F)F, 3.500
- C-C: [CH2]O + [CH2]CBC(F)F, 3.722
- C-H: OCC[CH]BC(F)F + [H], 3.861
- C-O: [OH] + [CH2]CCBC(F)F, 4.103
- C-H: O[CH]CCBC(F)F + [H], 4.131
- C-B: [BH]CCCO + F[CH]F, 4.281
- C-F: OCCCB[CH]F + [F], 4.404
- B-H: OCCC[B]C(F)F + [H], 4.559
- C-B: [CH2]CCO + [BH]C(F)F, 4.593